# Heats of reaction (calculated, isolated molecules, 298.15 K, from a machine-learned potential, ±3 kJ/mol)

{"reaction": "C=CSC(C1CC=CCC1)[N+](=O)[O-] = C=CSC(C=C)[N+](=O)[O-] + C=CC=C", "type": "reverse of the Diels-Alder reaction with 1,3-butadiene", "delta_h_kj_per_mol": 179, "gibbs_energy_of_reaction_kj_per_mol": 114}
{"reaction": "C=CC([N+](=O)[O-])S(=O)C=C + O = C=CSC(C=C)[N+](=O)[O-] + OO", "type": "reverse of the oxidation of the sulfur atom with hydrogen peroxide", "delta_h_kj_per_mol": 200, "gibbs_energy_of_reaction_kj_per_mol": 191}
{"reaction": "CCc1cc(C)ccc1Cl + Cl = CCc1cccc(C)c1 + ClCl", "type": "reverse of the chlorination of the aromatic ring", "delta_h_kj_per_mol": 126, "gibbs_energy_of_reaction_kj_per_mol": 123}
{"reaction": "Cc1cccc(C(C)Cl)c1 + Cl = CCc1cccc(C)c1 + ClCl", "type": "reverse of the chlorination of a saturated carbon", "delta_h_kj_per_mol": 127, "gibbs_energy_of_reaction_kj_per_mol": 123}
{"reaction": "C=C(C)BCC(F)(F)Cl + Cl = C=C(C)BCC(F)F + ClCl", "type": "reverse of the chlorination of a saturated carbon", "delta_h_kj_per_mol": 127, "gibbs_energy_of_reaction_kj_per_mol": 123}
{"reaction": "ON=CC1CCN(S)CC1 + O = O=CC1CCN(S)CC1 + NO", "type": "reverse of the oxime formation", "delta_h_kj_per_mol": 54, "gibbs_energy_of_reaction_kj_per_mol": 48}
{"reaction": "N#CC(O)C1CCN(S)CC1 = O=CC1CCN(S)CC1 + C#N", "type": "reverse of the addition of hydrogen cyanide to the carbonyl group", "delta_h_kj_per_mol": 50, "gibbs_energy_of_reaction_kj_per_mol": 3}
{"reaction": "NN=CCCB(O)O = NN=CC=CB(O)O + [H][H]", "type": "reverse of the hydrogenation of the C=C bond", "delta_h_kj_per_mol": 105, "gibbs_energy_of_reaction_kj_per_mol": 70}
{"reaction": "NN=CCC(Br)B(O)O = NN=CC=CB(O)O + Br", "type": "reverse of the addition of hydrogen bromide to the C=C bond", "delta_h_kj_per_mol": 51, "gibbs_energy_of_reaction_kj_per_mol": 7}
{"reaction": "C=C1CCCC(O)O1 + O = OCC1CCCC(O)O1", "type": "reverse of the loss of water", "delta_h_kj_per_mol": -34, "gibbs_energy_of_reaction_kj_per_mol": 14}
{"reaction": "OCC1CCC=CO1 + O = OCC1CCCC(O)O1", "type": "reverse of the loss of water", "delta_h_kj_per_mol": -60, "gibbs_energy_of_reaction_kj_per_mol": -11}